## Bond strengths, computed (gas phase, 298.15 K, from a machine-learned potential, ±0.02 eV)

### NCc1cccc(C2CC2)c1CN

bond,radicals formed,bond dissociation enthalpy (eV)
C-H,NCc1c[c]cc(C2CC2)c1CN + [H] (hydrogen atom),4.878
C-H,NCc1[c]ccc(C2CC2)c1CN + [H] (hydrogen atom),4.869
C-H,NCc1cc[c]c(C2CC2)c1CN + [H] (hydrogen atom),4.844
C-C,NCc1[c]cccc1CN + [CH]1CC1,4.784
C-H,NCc1cccc(C2[CH]C2)c1CN + [H] (hydrogen atom),4.716
N-H,[NH]Cc1cccc(C2CC2)c1CN + [H] (hydrogen atom),4.359
N-H,[NH]Cc1c(CN)cccc1C1CC1 + [H] (hydrogen atom),4.317
C-H,NCc1cccc([C]2CC2)c1CN + [H] (hydrogen atom),4.175
C-C,[CH2]N + NCc1[c]cccc1C1CC1,4.107
C-C,NCc1[c]c(C2CC2)ccc1 + [CH2]N,4.057
C-H,N[CH]c1cccc(C2CC2)c1CN + [H] (hydrogen atom),3.545
C-H,N[CH]c1c(CN)cccc1C1CC1 + [H] (hydrogen atom),3.420
C-N,[NH2] (amino radical) + [CH2]c1cccc(C2CC2)c1CN,3.229
C-N,[CH2]c1c(CN)cccc1C1CC1 + [NH2] (amino radical),3.178

### CC(=N)OCP(C)C

bond,radicals formed,bond dissociation enthalpy (eV)
N-H,CC(=[N])OCP(C)C + [H] (hydrogen atom),4.255
C-H,[CH2]P(C)COC(C)=N + [H] (hydrogen atom),4.247
C-H,[CH2]C(=N)OCP(C)C + [H] (hydrogen atom),4.173
C-H,CC(=N)O[CH]P(C)C + [H] (hydrogen atom),4.110
C-C,[CH3] (methyl radical) + CP(C)CO[C]=N,4.107
C-O,C[C]=N + CP(C)C[O],3.905
C-P,C[P]COC(C)=N + [CH3] (methyl radical),3.270
C-O,CC(=N)[O] + [CH2]P(C)C,3.167
C-P,[CH2]OC(C)=N + C[P]C,3.064

### CSCC(=O)c1cccc(C(=O)O)c1

bond,radicals formed,bond dissociation enthalpy (eV)
C-H,CSCC(=O)c1cc[c]c(C(=O)O)c1 + [H] (hydrogen atom),4.944
C-H,CSCC(=O)c1c[c]cc(C(=O)O)c1 + [H] (hydrogen atom),4.905
C-H,CSCC(=O)c1[c]c(C(=O)O)ccc1 + [H] (hydrogen atom),4.881
C-H,CSCC(=O)c1[c]ccc(C(=O)O)c1 + [H] (hydrogen atom),4.858
C-O,CSCC(=O)c1cccc([C]=O)c1 + [OH] (hydroxyl radical),4.765
O-H,CSCC(=O)c1cccc(C([O])=O)c1 + [H] (hydrogen atom),4.764
C-C,CSCC(=O)c1c[c]ccc1 + O=[C]O,4.626
C-C,CSC[C]=O + O=C(O)c1c[c]ccc1,4.272
C-H,[CH2]SCC(=O)c1cccc(C(=O)O)c1 + [H] (hydrogen atom),4.098
C-H,CS[CH]C(=O)c1cccc(C(=O)O)c1 + [H] (hydrogen atom),3.633
C-C,[CH2]SC + O=[C]c1cccc(C(=O)O)c1,3.346
C-S,[CH3] (methyl radical) + O=C(O)c1cccc(C(=O)C[S])c1,3.263
C-S,C[S] + [CH2]C(=O)c1cccc(C(=O)O)c1,2.927